# Geometry, computed (isolated molecules, Å, at the energy minimum)

## C#C/C=C/C1CCCC1, C9H12

21
C#C/C=C/C1CCCC1
C -0.31 -0.05 0.05
C -0.52 0.75 -1.24
C 0.83 -2.27 0.20
C -1.30 2.07 0.68
H -0.32 0.71 2.11
H 3.79 -4.48 0.10
H -1.21 -0.64 0.25
H -0.12 -2.76 0.39
C -1.50 1.86 -0.84
H -0.88 0.14 -2.07
H -1.33 2.78 -1.41
H 0.44 1.18 -1.54
H 1.83 -0.48 -0.18
C 2.94 -3.85 0.13
H -2.52 1.55 -1.05
H -1.01 3.10 0.92
C -0.21 1.07 1.09
C 1.98 -3.11 0.16
H -2.22 1.86 1.21
H 0.78 1.53 1.01
C 0.87 -0.95 0.01

Rotational constants (GHz): 5.768, 0.662, 0.625

## C#C/C=C\C1CCCC1, C9H12

21
C#C/C=C\C1CCCC1
H 3.89 2.14 -1.52
C -1.40 0.54 -0.04
H -0.68 -2.00 0.61
H 0.75 0.64 0.08
C 0.26 -0.68 -1.51
H 1.38 -0.83 -3.28
H -1.34 -1.12 2.72
C 2.28 0.62 -1.99
H -0.01 0.00 2.78
H -2.14 -0.14 -0.47
C 1.28 -0.35 -2.32
H -1.28 1.65 1.81
C -0.01 -0.11 -0.16
H 0.92 -1.55 1.20
H -0.44 -1.43 -1.87
H -2.67 0.59 1.74
C -0.75 -0.44 2.12
C 3.14 1.43 -1.74
H -1.47 1.49 -0.57
C -0.07 -1.16 0.95
C -1.62 0.67 1.47

Rotational constants (GHz): 3.288, 0.867, 0.837

## C#C/C=C/[C@H]1O[C@H]2CCC[C@H]2[C@@H]1C, C12H16O

29
C#C/C=C/[C@H]1O[C@H]2CCC[C@H]2[C@@H]1C
C 0.66 -0.71 0.77
H -0.79 -0.30 -0.73
C -0.14 2.58 -1.00
H 0.94 1.77 2.05
C 1.88 -4.59 -2.15
O 1.45 0.46 0.55
H 2.34 -5.40 -2.65
C 0.91 2.76 0.09
C 1.37 -3.67 -1.57
H -2.15 1.68 -0.82
H 0.17 1.79 -1.68
C 0.68 1.57 1.01
H 2.34 -2.05 0.31
C -0.81 1.16 0.84
H -1.35 1.22 1.78
H -0.30 -2.38 -1.20
C -1.85 -1.16 0.93
C 0.72 -2.58 -0.90
H 0.72 3.68 0.64
C -1.37 2.14 -0.21
H -1.80 -1.18 2.02
H 1.93 2.79 -0.27
H 0.66 -0.94 1.84
H -1.80 -2.19 0.57
H -0.32 3.48 -1.59
C -0.75 -0.30 0.36
H -2.83 -0.77 0.66
H -1.82 3.00 0.29
C 1.31 -1.84 0.04

Rotational constants (GHz): 1.530, 0.442, 0.407

## C#C/C=C/[C@H]1O[C@@H]2CCC[C@H]2[C@@H]1C, C12H16O

29
C#C/C=C/[C@H]1O[C@@H]2CCC[C@H]2[C@@H]1C
H -1.15 2.56 -0.36
C 0.15 -2.14 2.15
H -0.36 2.88 -1.90
C 0.31 -2.59 3.50
H 0.42 0.55 -2.02
C 1.01 0.63 0.03
H 3.11 0.80 0.55
C 0.43 -2.98 4.63
C -1.06 -0.14 -0.70
C 1.08 -1.44 1.50
H -1.54 0.17 0.24
C 2.42 1.12 -0.23
O -0.33 -1.34 -0.47
H 1.72 -1.36 -0.52
H 0.64 1.04 0.97
H -3.03 -0.46 -1.60
C 0.92 -0.93 0.11
H -1.65 -0.54 -2.71
C -2.10 1.51 -2.04
C -2.05 -0.04 -1.83
H -0.77 -2.39 1.65
H 2.45 2.21 -0.27
C -0.86 2.11 -1.31
H -2.08 1.75 -3.10
H 2.79 0.74 -1.19
H 0.54 -3.32 5.63
C -0.01 0.88 -1.06
H -3.02 1.93 -1.64
H 2.02 -1.19 2.00

Rotational constants (GHz): 1.478, 0.437, 0.374